# Enthalpies of isomers of C18H18, computed (isolated molecules, 298.15 K, ±1.2 kJ/mol)

isomer: ΔH relative to the lowest isomer listed (kJ/mol)
C(=C\c1cccc(-c2ccccc2)c1)/CC1CC1: 0.0
C(=C/c1cccc(-c2ccccc2)c1)/CC1CC1: 8.3